## Effects of one substituent, calculated (isolated molecules, 298.15 K, ±0.02 eV)

### Loss of hydrogen from the alcohol

| substituent | molecule | product | reaction enthalpy (eV) |
| --- | --- | --- | --- |
| ethyl | CCCC(O)CNC(C)=O | CCCC(=O)CNC(C)=O + [H][H] | 0.614 |
| cyclopropyl | CC(=O)NCC(O)CC1CC1 | CC(=O)NCC(=O)CC1CC1 + [H][H] | 0.648 |
| methylthio | CSCC(O)CNC(C)=O | CSCC(=O)CNC(C)=O + [H][H] | 0.698 |
| phenyl | CC(=O)NCC(O)Cc1ccccc1 | CC(=O)NCC(=O)Cc1ccccc1 + [H][H] | 0.745 |
| methoxy | COCC(O)CNC(C)=O | COCC(=O)CNC(C)=O + [H][H] | 0.787 |
| azido | CC(=O)NCC(O)CN=[N+]=[N-] | CC(=O)NCC(=O)CN=[N+]=[N-] + [H][H] | 0.831 |
| formyl | CC(=O)NCC(O)CC=O | CC(=O)NCC(=O)CC=O + [H][H] | 0.834 |
| acetamido | CC(=O)NCC(O)CNC(C)=O | CC(=O)NCC(=O)CNC(C)=O + [H][H] | 0.839 |
| methylsulfonyl | CC(=O)NCC(O)CS(C)(=O)=O | CC(=O)NCC(=O)CS(C)(=O)=O + [H][H] | 0.839 |
| methoxycarbonyl | COC(=O)CC(O)CNC(C)=O | COC(=O)CC(=O)CNC(C)=O + [H][H] | 0.839 |
| nitroamino | CC(=O)NCC(O)CN[N+](=O)[O-] | CC(=O)NCC(=O)CN[N+](=O)[O-] + [H][H] | 0.921 |
| nitro | CC(=O)NCC(O)C[N+](=O)[O-] | CC(=O)NCC(=O)C[N+](=O)[O-] + [H][H] | 0.926 |

### Oxidation of the C(=O)-H group with hydrogen peroxide with OO

| substituent | molecule | product | reaction enthalpy (eV) |
| --- | --- | --- | --- |
| H | CC(=O)C=O | CC(=O)C(=O)O + O | -3.814 |
| propynyl | CC#CCC(=O)C=O | CC#CCC(=O)C(=O)O + O | -3.813 |
| fluoro | O=CC(=O)CF | O=C(O)C(=O)CF + O | -3.812 |
| 2-oxopropyl | CC(=O)CCC(=O)C=O | CC(=O)CCC(=O)C(=O)O + O | -3.809 |
| ethynyl | C#CCC(=O)C=O | C#CCC(=O)C(=O)O + O | -3.806 |
| chloro | O=CC(=O)CCl | O=C(O)C(=O)CCl + O | -3.802 |
| hydroxy | O=CC(=O)CO | O=C(O)C(=O)CO + O | -3.787 |
| carboxy | O=CC(=O)CC(=O)O | O=C(O)CC(=O)C(=O)O + O | -3.784 |